Acidities, calculated (isolated molecules, 298.15 K, ±0.4 kcal/mol)

FC1NC1[SiH3]:

ion formed: atom | deprotonation enthalpy (kcal/mol)
FC1[N-]C1[SiH3]: N | 363.7

N#CCC1NC1CF:

N#C[CH-]C1NC1CF: C | 360.1
N#CCC1[N-]C1CF: N | 366.4

NC1NC1C1CO1:

NC1[N-]C1C1CO1: N | 378.4

NC1NC1CO:

NC1NC1C[O-]: O | 365.2
[NH-]C1NC1CO: N | 372.2
NC1[N-]C1CO: N | 372.8

NC1NC1O:

NC1NC1[O-]: O | 360.2
[NH-]C1NC1O: N | 373.0
NC1[N-]C1O: N | 373.9

NC1NC1S:

NC1NC1[S-]: S | 340.7
NC1[N-]C1S: N | 369.6